Conformers of C#CC/N=C/CCl, calculated (gas phase, atoms numbered as in the SMILES, hydrogens last, machine-learned potential, ±0.1 kcal/mol)

| conformer | shape | relative energy (kcal/mol) |
| --- | --- | --- |
| 1 | C2-C3-N4-C5 117°; N4-C5-C6-Cl7 -125° | 0.00 |
| 2 | C2-C3-N4-C5 120°; N4-C5-C6-Cl7 126° | 0.19 |